**Reaction energies, computed (isolated molecules, 298.15 K, from a machine-learned potential, ±0.6 kcal/mol)**

reaction                                      type                               reaction enthalpy (kcal/mol)  Gibbs energy of reaction (kcal/mol)
N#Cn1nnc(O)n1 + water (O) = NC(=O)n1nnc(O)n1  addition of water to the C≡N bond  -40.1                         -28.9